# Reaction energies, computed (gas phase, 298.15 K, ±2 to 5 kJ/mol)

reaction	type	heat of reaction (kJ/mol)
CCOCc1cc(CC)cc(NC(=O)C#Cc2nnsn2)n1 + nitric acid, O[N+](=O)[O-] ⇌ CCOCc1cc(CC)c([N+](=O)[O-])c(NC(=O)C#Cc2nnsn2)n1 + water, O	nitration of the aromatic ring with nitric acid	-85
CCOCc1cc(CC)cc(NC(=O)C#Cc2nnsn2)n1 + chlorine, ClCl ⇌ CCOC(Cl)c1cc(CC)cc(NC(=O)C#Cc2nnsn2)n1 + hydrogen chloride, Cl	chlorination of a saturated carbon	-128
CCOCc1cc(CC)cc(NC(=O)C#Cc2nnsn2)n1 + hydrogen, [H][H] ⇌ CCOCc1cc(CC)cc(NC(=O)C=Cc2nnsn2)n1	hydrogenation of the C#C bond to C=C	-207
CCOCc1cc(CC)cc(NC(=O)C#Cc2nnsn2)n1 + methane, C ⇌ ethane, CC + CCOCc1cc(C)cc(NC(=O)C#Cc2nnsn2)n1	exchange of groups with methane	11
CCOCc1cc(CC)cc(NC(=O)C#Cc2nnsn2)n1 + water, O ⇌ CCOCc1cc(CC)cc(N)n1 + O=C(O)C#Cc1nnsn1	hydrolysis of the C(=O)-N bond	25
CCOCc1cc(CC)cc(NC(=O)C#Cc2nnsn2)n1 + chlorine, ClCl ⇌ CCOCc1cc(CC)c(Cl)c(NC(=O)C#Cc2nnsn2)n1 + hydrogen chloride, Cl	chlorination of the aromatic ring	-101
CCOCc1cc(CC)cc(NC(=O)C#Cc2nnsn2)n1 + methane, C ⇌ C#Cc1nnsn1 + CCOCc1cc(CC)cc(NC(C)=O)n1	exchange of groups with methane	6
CCOCc1cc(CC)cc(NC(=O)C#Cc2nnsn2)n1 + chlorine, ClCl ⇌ CCOCc1nc(NC(=O)C#Cc2nnsn2)cc(CC)c1Cl + hydrogen chloride, Cl	chlorination of the aromatic ring	-111
O=C1OCC([SiH3])C1Oc1ccccc1 + chlorine, ClCl ⇌ O=C1OCC([SiH3])C1Oc1ccc(Cl)cc1 + hydrogen chloride, Cl	chlorination of the aromatic ring	-121
O=C1OCC([SiH3])C1Oc1ccccc1 + chlorine, ClCl ⇌ O=C1OCC([SiH3])C1Oc1ccccc1Cl + hydrogen chloride, Cl	chlorination of the aromatic ring	-118
O=C1OCC([SiH3])C1Oc1ccccc1 + nitric acid, O[N+](=O)[O-] ⇌ O=C1OCC([SiH3])C1Oc1ccc([N+](=O)[O-])cc1 + water, O	nitration of the aromatic ring with nitric acid	-129
O=C1OCC([SiH3])C1Oc1ccccc1 + chlorine, ClCl ⇌ O=C1OCC([SiH3])(Cl)C1Oc1ccccc1 + hydrogen chloride, Cl	chlorination of a saturated carbon	-115
O=C1OCC([SiH3])C1Oc1ccccc1 + nitric acid, O[N+](=O)[O-] ⇌ O=C1OCC([SiH3])C1Oc1ccccc1[N+](=O)[O-] + water, O	nitration of the aromatic ring with nitric acid	-107
O=C1OCC([SiH3])C1Oc1ccccc1 + chlorine, ClCl ⇌ O=C1OC(Cl)C([SiH3])C1Oc1ccccc1 + hydrogen chloride, Cl	chlorination of a saturated carbon	-126
CC(=O)OC(O)CC(=O)CC1CO1 + methylamine, CN ⇌ CN=C(CC(O)OC(C)=O)CC1CO1 + water, O	imine formation with methylamine	-2
CC(=O)OC(O)CC(=O)CC1CO1 + methane, C ⇌ ethane, CC + O=COC(O)CC(=O)CC1CO1	exchange of groups with methane	44
CC(=O)OC(O)CC(=O)CC1CO1 ⇌ CC(=O)OC=CC(=O)CC1CO1 + water, O	loss of water	68
CC(=O)OC(O)CC(=O)CC1CO1 ⇌ CC(=O)OC(=O)CC(=O)CC1CO1 + hydrogen, [H][H]	loss of hydrogen from the alcohol	65
CC(=O)OC(O)CC(=O)CC1CO1 + hydroxylamine, NO ⇌ CC(=O)OC(O)CC(CC1CO1)=NO + water, O	oxime formation	-50
CC(=O)OC(O)CC(=O)CC1CO1 + chlorine, ClCl ⇌ CC(=O)OC(O)CC(=O)CC1(Cl)CO1 + hydrogen chloride, Cl	chlorination of a saturated carbon	-129
CC(=O)OC(O)CC(=O)CC1CO1 + water, O ⇌ CC(=O)OC(O)CC(=O)CC(O)CO	opening of the epoxide with water	-96
CC(=O)OC(O)CC(=O)CC1CO1 + hydrogen, [H][H] ⇌ CC(=O)OC(O)CC(O)CC1CO1	hydrogenation of the C=O bond	-63
CC(=O)NN1CCC(CO)CC1=O + water, O ⇌ acetic acid, CC(=O)O + NN1CCC(CO)CC1=O	hydrolysis of the C(=O)-N bond	11
CC(=O)NN1CCC(CO)CC1=O + methane, C ⇌ CC(=O)NN1CCC(C)CC1=O + methanol, CO	exchange of groups with methane	25
CC(=O)NN1CCC(CO)CC1=O ⇌ CC(=O)NN1CCC(C=O)CC1=O + hydrogen, [H][H]	loss of hydrogen from the alcohol	78
CC(=O)NN1CCC(CO)CC1=O + chlorine, ClCl ⇌ CC(=O)NN1CCC(C(O)Cl)CC1=O + hydrogen chloride, Cl	chlorination of a saturated carbon	-144
CC(=O)NN1CCC(CO)CC1=O ⇌ C=C1CCN(NC(C)=O)C(=O)C1 + water, O	loss of water	34
CC(=O)NN1CCC(CO)CC1=O + chlorine, ClCl ⇌ CC(=O)NN1CCC(CO)C(Cl)C1=O + hydrogen chloride, Cl	chlorination of a saturated carbon	-111
CCC(S)CC(=O)O + methylamine, CN ⇌ CCC(S)CC(=O)NC + water, O	condensation of the acid with methylamine	-29
CCC(S)CC(=O)O ⇌ CCC(C)S + carbon dioxide, O=C=O	loss of carbon dioxide	-27
CCC(S)CC(=O)O + methanol, CO ⇌ CCC(S)CC(=O)OC + water, O	esterification with methanol	-18
CCC(S)CC(=O)O + chlorine, ClCl ⇌ CC(Cl)C(S)CC(=O)O + hydrogen chloride, Cl	chlorination of a saturated carbon	-126
CCC(S)CC(=O)O + chlorine, ClCl ⇌ CCC(S)C(Cl)C(=O)O + hydrogen chloride, Cl	chlorination of a saturated carbon	-103
CCC(S)CC(=O)O + methane, C ⇌ ethane, CC + CC(S)CC(=O)O	exchange of groups with methane	10
ClPCc1cccs1 + methane, C ⇌ CPCl + 2-methylthiophene, Cc1cccs1	exchange of groups with methane	9
ClPCc1cccs1 + nitric acid, O[N+](=O)[O-] ⇌ O=[N+]([O-])c1csc(CPCl)c1 + water, O	nitration of the aromatic ring with nitric acid	-120
ClPCc1cccs1 + chlorine, ClCl ⇌ ClPCc1sccc1Cl + hydrogen chloride, Cl	chlorination of the aromatic ring	-120
ClPCc1cccs1 + chlorine, ClCl ⇌ ClPCc1ccc(Cl)s1 + hydrogen chloride, Cl	chlorination of the aromatic ring	-105
ClPCc1cccs1 + nitric acid, O[N+](=O)[O-] ⇌ O=[N+]([O-])c1ccc(CPCl)s1 + water, O	nitration of the aromatic ring with nitric acid	-111
ClPCc1cccs1 + chlorine, ClCl ⇌ ClPC(Cl)c1cccs1 + hydrogen chloride, Cl	chlorination of a saturated carbon	-112